Geometry (calculated, gas phase, Å, at the energy minimum)

17
C2H4N4O5S2
H 2.0655 1.8373 2.2251
N -2.0472 -0.7189 -1.1848
S 0.1864 1.0749 1.3495
C -0.7954 -0.6369 -1.4924
N -2.6714 -0.1450 -2.2763
O -0.3452 1.3788 2.6328
H -1.0481 -0.9354 1.2332
S 0.5418 -1.2461 -0.4753
H 0.6109 -1.2261 1.8562
N -1.8599 0.2281 -3.1429
H 2.2449 1.4600 0.5660
O -0.3258 1.6626 0.1554
O 1.7199 -0.5517 -0.8694
N 1.7945 1.2568 1.4462
O 0.4643 -2.6651 -0.4951
O -0.5434 -0.0842 -2.6552
C 0.0081 -0.6887 1.1268

Structure: NS(=O)(=O)CS(=O)(=O)c1nnno1

21
C5H11NO2S2
S -2.5061 0.1094 -0.9491
H 2.9803 1.6571 -0.1591
N -3.4870 0.2522 0.3452
C 1.8770 -0.1781 -0.6210
H 2.1640 -0.3484 2.0115
C 0.8138 0.2594 0.4071
H -2.9900 0.4785 1.1956
C -1.3380 -1.1865 -0.5597
O -1.7689 1.3263 -1.0458
H 3.9005 0.2162 0.3139
H 2.0692 -1.2479 -0.5459
C 1.9477 0.5364 1.4129
S -0.4228 -0.9265 0.9612
C 2.9038 0.6337 0.2022
O -3.3130 -0.3672 -2.0239
H -4.1294 -0.5202 0.4422
H 1.7135 0.0987 -1.6596
H -0.6697 -1.2574 -1.4182
H -1.9029 -2.1124 -0.4708
H 0.3197 1.1768 0.0981
H 1.8384 1.3999 2.0633

Structure: NS(=O)(=O)CSC1CCC1

26
C10H10N2O2S2
H 3.7433 -0.0834 -1.7720
N 3.0319 1.3089 1.7983
H -1.2636 -0.0362 1.4103
C 4.5383 0.8897 -0.0382
C 2.2504 0.2061 -0.2323
H -2.3174 0.9155 -0.8783
H 0.6101 1.0347 2.6373
C -0.0761 -0.4442 -0.3534
O -3.4662 -0.6030 1.2379
C -2.6908 -0.0564 -1.1967
C 0.7469 0.6426 1.6398
C 2.0396 0.7275 1.0672
C -0.2868 0.0580 0.9572
O -5.0885 0.4118 -0.3582
S -1.3583 -1.2667 -1.2557
C 1.1652 -0.3689 -0.9362
H 1.3199 -0.7413 -1.9407
N -4.4536 -1.9655 -0.6092
H -5.4349 -1.9875 -0.8441
S -4.0096 -0.4805 -0.0771
H -4.1715 -2.7011 0.0211
C 4.2241 1.3775 1.2512
C 3.5497 0.3041 -0.7803
H -3.1460 0.0296 -2.1805
H 5.5457 0.9848 -0.4158
H 4.9982 1.8439 1.8482

Structure: NS(=O)(=O)CSc1ccc2ncccc2c1

24
C8H9F2NO2S2
O 3.6948 1.8611 0.3907
S 2.3645 1.7662 -0.1206
H 1.4531 1.0398 1.9024
C -1.3380 -2.3238 -2.0074
F -2.1165 -3.4359 -1.9860
H -1.0839 0.0176 2.8094
H 1.5037 3.0120 -1.7624
C -0.9634 -0.3288 -0.5606
N 2.0680 3.1549 -0.9386
C 1.2600 1.9041 1.2693
H -1.6607 -2.3850 2.6358
H -1.8087 -3.4628 0.4124
S -0.4782 1.9982 0.8128
H 2.9246 3.6582 -1.1158
H -0.3523 -2.6186 -2.3668
C -0.8751 0.2739 0.6892
O 1.9457 0.6515 -0.9089
C -1.4607 -1.8112 1.7426
C -1.1335 -0.4656 1.8434
F -1.8691 -1.4751 -2.9259
C -1.3031 -1.6747 -0.6546
C -1.5447 -2.4191 0.4944
H 1.5318 2.8162 1.7955
H -0.7583 0.2467 -1.4502

Structure: NS(=O)(=O)CSc1cccc(C(F)F)c1

21
C7H8BrNO3S
N 0.2196 -2.5293 1.0185
H 2.0440 -0.3574 1.3716
C 1.1379 0.0663 -1.0527
H 0.9578 0.7753 2.1972
Br 1.5004 -0.0261 -3.8623
H 0.6086 -3.3726 1.4134
C -1.1901 1.5889 -1.1811
H -2.6882 2.4961 -0.4329
C 1.0162 -0.0095 1.4429
O -2.3247 2.3273 -1.3053
H -0.6455 -2.6819 0.5217
C -0.6855 1.1986 0.0529
O -1.2772 -0.9401 2.2346
C 0.6132 0.4736 -2.2727
H -0.9448 1.5430 -3.3120
O 0.8030 -1.7978 3.3075
S 0.0882 -1.3537 2.1544
C -0.5424 1.2303 -2.3608
H 2.0369 -0.5305 -1.0147
C 0.4797 0.4367 0.1160
H -1.2070 1.4627 0.9640

Structure: NS(=O)(=O)Cc1cc(O)cc(Br)c1

18
C5H7N3O2S
C -0.4535 -1.3367 -1.1333
H -2.2558 1.9287 -1.3082
C -0.4960 -0.4771 -0.0344
O 2.4888 -0.4459 0.1082
H 1.1704 1.8589 0.5093
C 0.1958 -0.8191 1.2457
H 1.2367 1.8533 2.1907
S 1.8362 -0.1067 1.3287
H -0.3596 -0.4531 2.1060
N 1.6432 1.5111 1.3320
C -1.7010 0.1155 -2.3323
C -1.7333 0.9837 -1.2491
N -1.1316 0.6958 -0.0932
N -1.0571 -1.0518 -2.2835
O 2.3717 -0.4566 2.6013
H 0.0854 -2.2732 -1.0754
H 0.3609 -1.8908 1.3454
H -2.2012 0.3641 -3.2581

Structure: NS(=O)(=O)Cc1cnccn1